Bond dissociation enthalpies, computed (gas phase, 298.15 K, ±0.5 kcal/mol)

**CSc1nc(C(C)C)cs1**

bond	radicals formed	bond dissociation enthalpy (kcal/mol)
C-S	methyl radical, [CH3] + CC(C)c1csc([S])n1	67.2
C-C	C[CH]c1csc(SC)n1 + methyl radical, [CH3]	76.9
C-H	CSc1nc([C](C)C)cs1 + hydrogen atom, [H]	85.7
C-S	C[S] + CC(C)c1cs[c]n1	86.7
C-H	[CH2]Sc1nc(C(C)C)cs1 + hydrogen atom, [H]	95.3
C-H	[CH2]C(C)c1csc(SC)n1 + hydrogen atom, [H]	102.4
C-C	CSc1n[c]cs1 + isopropyl radical, C[CH]C	105.0
C-H	CSc1nc(C(C)C)[c]s1 + hydrogen atom, [H]	118.2

**COC(=O)c1cnccc1SC**

bond	radicals formed	bond dissociation enthalpy (kcal/mol)
C-S	COC(=O)c1cnccc1[S] + methyl radical, [CH3]	69.5
C-O	methyl radical, [CH3] + CSc1ccncc1C([O])=O	82.7
C-S	COC(=O)c1[c]ccnc1 + C[S]	85.2
C-H	[CH2]Sc1ccncc1C(=O)OC + hydrogen atom, [H]	95.0
C-O	methoxy radical, C[O] + CSc1ccncc1[C]=O	98.2
C-H	[CH2]OC(=O)c1cnccc1SC + hydrogen atom, [H]	99.6
C-C	CO[C]=O + CSc1[c]cncc1	104.3
C-H	COC(=O)c1cn[c]cc1SC + hydrogen atom, [H]	107.5
C-H	COC(=O)c1[c]nccc1SC + hydrogen atom, [H]	109.0
C-H	COC(=O)c1cnc[c]c1SC + hydrogen atom, [H]	111.7

**CC(C)N(C)C**

bond	radicals formed	bond dissociation enthalpy (kcal/mol)
C-N	C[N]C(C)C + methyl radical, [CH3]	76.7
C-N	isopropyl radical, C[CH]C + C[N]C	76.8
C-C	methyl radical, [CH3] + C[CH]N(C)C	80.6
C-H	[CH2]N(C)C(C)C + hydrogen atom, [H]	91.3
C-H	C[C](C)N(C)C + hydrogen atom, [H]	91.5
C-H	[CH2]C(C)N(C)C + hydrogen atom, [H]	101.2

**CS(=O)(=O)c1ccc2nc(C3CC3)[nH]c2c1**

bond	radicals formed	bond dissociation enthalpy (kcal/mol)
C-S	methyl radical, [CH3] + O=[S](=O)c1ccc2nc(C3CC3)[nH]c2c1	71.5
C-S	C[S](=O)=O + [c]1ccc2nc(C3CC3)[nH]c2c1	85.1
N-H	CS(=O)(=O)c1ccc2c(c1)[N]C(C1CC1)=N2 + hydrogen atom, [H]	100.0
C-H	CS(=O)(=O)c1ccc2nc([C]3CC3)[nH]c2c1 + hydrogen atom, [H]	101.1
C-H	[CH2]S(=O)(=O)c1ccc2nc(C3CC3)[nH]c2c1 + hydrogen atom, [H]	104.0
C-H	CS(=O)(=O)c1ccc2nc(C3[CH]C3)[nH]c2c1 + hydrogen atom, [H]	109.1
C-H	CS(=O)(=O)c1[c]cc2nc(C3CC3)[nH]c2c1 + hydrogen atom, [H]	114.5
C-H	CS(=O)(=O)c1c[c]c2nc(C3CC3)[nH]c2c1 + hydrogen atom, [H]	115.0
C-H	CS(=O)(=O)c1[c]c2[nH]c(C3CC3)nc2cc1 + hydrogen atom, [H]	115.3
C-C	CS(=O)(=O)c1ccc2n[c][nH]c2c1 + [CH]1CC1	120.9

**CSCC(O)(O)C(C)(C)C**

bond	radicals formed	bond dissociation enthalpy (kcal/mol)
C-S	methyl radical, [CH3] + CC(C)(C)C(O)(O)C[S]	74.1
C-S	C[S] + [CH2]C(O)(O)C(C)(C)C	75.8
C-C	[CH2]SC + CC(C)(C)[C](O)O	81.5
C-C	CSC[C](O)O + tert-butyl radical, C[C](C)C	83.7
C-C	CSCC(O)(O)[C](C)C + methyl radical, [CH3]	86.1
C-H	[CH2]SCC(O)(O)C(C)(C)C + hydrogen atom, [H]	95.0
C-H	CS[CH]C(O)(O)C(C)(C)C + hydrogen atom, [H]	95.3
C-O	CSC[C](O)C(C)(C)C + hydroxyl radical, [OH]	98.2
C-H	[CH2]C(C)(C)C(O)(O)CSC + hydrogen atom, [H]	101.3
O-H	CSCC([O])(O)C(C)(C)C + hydrogen atom, [H]	106.0

**CNC1CCCC(OC)C1**

bond	radicals formed	bond dissociation enthalpy (kcal/mol)
C-N	methyl radical, [CH3] + COC1CCCC([NH])C1	81.2
C-N	C[NH] + COC1C[CH]CCC1	82.5
C-O	CNC1CCCC([O])C1 + methyl radical, [CH3]	83.3
C-O	CNC1C[CH]CCC1 + methoxy radical, C[O]	86.2
C-H	CN[C]1CCCC(OC)C1 + hydrogen atom, [H]	91.0
C-H	[CH2]NC1CCCC(OC)C1 + hydrogen atom, [H]	92.1
N-H	C[N]C1CCCC(OC)C1 + hydrogen atom, [H]	94.3
C-H	CNC1CCC[C](OC)C1 + hydrogen atom, [H]	94.9
C-H	[CH2]OC1CCCC(NC)C1 + hydrogen atom, [H]	95.1
C-H	CNC1C[CH]CC(OC)C1 + hydrogen atom, [H]	99.2
C-H	CNC1[CH]C(OC)CCC1 + hydrogen atom, [H]	99.7
C-H	CNC1[CH]CCC(OC)C1 + hydrogen atom, [H]	99.8
C-H	CNC1CC[CH]C(OC)C1 + hydrogen atom, [H]	100.0